**Enthalpies of isomers of C9H9NS2, calculated (isolated molecules, 298.15 K, ±0.02 eV)**

isomer: relative enthalpy (eV)
CSc1cc2cccc(S)c2[nH]1: 0.000
CSc1c[nH]c2cc(S)ccc12: 0.080
CSc1ccc2c(S)c[nH]c2c1: 0.099
NCc1ccc(-c2cccs2)s1: 0.524